Calculated geometry and vibrations (isolated molecules, Å, at the energy minimum)

CC(=O)OCC(=O)C(=O)CB(O)O, C6H9BO6:

Vibrational wavenumbers, cm⁻¹: 25, 51, 62, 66, 87, 94, 129, 150, 198, 258, 289, 319, 353, 388, 443, 449, 504, 549, 569, 605, 612, 668, 697, 710, 789, 844, 877, 895, 976, 1026, 1034, 1042, 1057, 1074, 1111, 1155, 1193, 1271, 1296, 1320, 1355, 1402, 1420, 1439, 1447, 1471, 1482, 1489, 1752, 1774, 1788, 3054, 3068, 3096, 3137, 3149, 3155, 3186, 3768, 3850
Zero-point energy: 428 kJ/mol
Entropy at 298.15 K (vibrations below 60 cm^-1 counted as 60): 498.0 J/(mol K)
Rotational constants (GHz): 1.274, 0.523, 0.422

22
CC(=O)OCC(=O)C(=O)CB(O)O
H -2.598 3.569 0.894
B -1.057 2.502 0.446
H -1.067 -3.235 -1.814
C 1.315 1.473 0.329
C -0.946 -3.437 -0.751
O -1.751 1.371 0.717
C 1.173 0.169 -0.460
H -1.922 -3.600 -0.308
C -0.311 -2.238 -0.127
C 0.446 2.603 -0.079
H 2.720 -1.212 0.095
H 0.383 2.623 -1.170
O 0.730 0.151 -1.582
O -0.907 -1.348 0.436
H -0.313 -4.312 -0.639
H 1.466 -0.990 1.325
O 1.020 -2.237 -0.276
H -1.342 0.509 0.583
O 2.119 1.485 1.239
O -1.689 3.696 0.611
H 0.878 3.537 0.274
C 1.654 -1.079 0.258

CC(=O)OCC(=O)C(=O)CC#N, C7H7NO4:

Vibrational wavenumbers, cm⁻¹: 32, 52, 67, 76, 95, 117, 124, 202, 225, 251, 325, 346, 372, 410, 478, 537, 574, 606, 629, 714, 818, 865, 922, 943, 1000, 1024, 1050, 1077, 1110, 1218, 1256, 1293, 1300, 1376, 1384, 1418, 1445, 1475, 1480, 1486, 1772, 1774, 1788, 2311, 3068, 3068, 3083, 3113, 3146, 3146, 3187
Zero-point energy: 357 kJ/mol
Entropy at 298.15 K (vibrations below 60 cm^-1 counted as 60): 474.2 J/(mol K)
Rotational constants (GHz): 1.330, 0.716, 0.559

19
CC(=O)OCC(=O)C(=O)CC#N
H 1.223 1.548 2.467
C -1.032 -0.301 -2.658
H -2.003 -0.038 -2.241
O 1.862 -0.886 1.782
H -0.653 0.517 -3.258
C 0.588 1.664 1.588
H -1.159 -1.196 -3.261
C -0.090 -0.570 -1.530
C 0.417 -1.990 0.253
H -0.134 -2.709 0.853
C -0.353 2.760 1.773
H 1.328 -2.448 -0.128
O 0.873 0.099 -1.235
N -1.095 3.635 1.913
O -0.456 -1.649 -0.822
H 1.250 1.872 0.746
O -1.300 0.180 1.298
C 0.842 -0.835 1.138
C -0.107 0.345 1.322

CC(=O)OCC(=O)C(=O)CC=O, C7H8O5:

Vibrational wavenumbers, cm⁻¹: 28, 37, 59, 64, 90, 109, 116, 146, 194, 295, 307, 315, 360, 444, 514, 547, 590, 604, 656, 727, 802, 841, 859, 903, 978, 1002, 1040, 1061, 1073, 1135, 1202, 1269, 1284, 1299, 1329, 1405, 1412, 1420, 1440, 1456, 1481, 1488, 1766, 1781, 1790, 1813, 2967, 3062, 3068, 3084, 3120, 3139, 3145, 3184
Zero-point energy: 385 kJ/mol
Entropy at 298.15 K (vibrations below 60 cm^-1 counted as 60): 482.2 J/(mol K)
Rotational constants (GHz): 2.060, 0.497, 0.466

20
CC(=O)OCC(=O)C(=O)CC=O
O -0.307 -0.827 1.832
H -1.674 1.613 -3.795
H 0.947 -1.771 0.466
H -0.178 -0.439 4.351
O -2.188 0.087 -2.591
H 1.132 0.773 4.290
C 0.117 0.643 -2.904
C 0.274 0.362 3.771
C -0.006 -0.095 -0.445
H -0.478 1.136 3.628
C -1.369 0.802 -3.115
C 0.699 -0.147 2.431
H 0.519 1.599 -2.565
C 0.378 -0.435 -1.886
H 0.589 0.376 -3.849
O 1.776 0.007 1.920
H -0.798 -1.953 0.228
C -0.012 -1.258 0.518
O -0.273 1.040 -0.138
O 0.854 -1.513 -2.148